Reaction enthalpies from bond strengths, calculated (gas phase, 298.15 K, bond dissociation enthalpies in kJ/mol, from a machine-learned potential, ±2 kJ/mol)

C#CN1CCN(C(C)=O)CC1 + CCl (chloromethane) → C (methane) + C#CN1CCN(C(C)=O)C(Cl)C1: ΔH -31.3 kJ/mol
  broken: H-C in C#CN1CCN(C(C)=O)CC1 395.9, C-Cl in CCl (chloromethane) 349.7
  formed: H-C in C (methane) 438.0, C-Cl in C#CN1CCN(C(C)=O)C(Cl)C1 338.9